Conformers of C=C(CO/C=C\N(C)C)NC(C)=O, computed (gas phase, atoms numbered as in the SMILES, hydrogens last, from a machine-learned potential, ±0.004 eV):

conformer,shape,relative energy (eV)
1,C1-C2-C3-O4 -136°; C2-C3-O4-C5 -123°; C3-O4-C5-C6 118°; C5-C6-N7-C8 64°; C1-C2-N10-C11 -4°,0.000
2,C1-C2-C3-O4 -137°; C2-C3-O4-C5 -172°; C3-O4-C5-C6 -155°; C5-C6-N7-C8 -157°; C1-C2-N10-C11 -4°,0.087
3,C1-C2-C3-O4 -136°; C2-C3-O4-C5 -172°; C3-O4-C5-C6 -145°; C5-C6-N7-C8 -19°; C1-C2-N10-C11 -2°,0.087
4,C1-C2-C3-O4 138°; C2-C3-O4-C5 -174°; C3-O4-C5-C6 64°; C5-C6-N7-C8 180°; C1-C2-N10-C11 2°,0.113